**Calculated electron affinities of radicals (isolated molecules, 298.15 K, from a machine-learned potential, ±0.5 kcal/mol)**

radical            anion               electron affinity (kcal/mol)
[NH]Cc1cc(C=O)no1  [NH-]Cc1cc(C=O)no1  35.2
[NH]Cc1cc(C=O)on1  [NH-]Cc1cc(C=O)on1  35.5